## Bonds broken and formed, computed (gas phase, 298.15 K, bond dissociation enthalpies in kJ/mol, machine-learned potential, ±2 kJ/mol)

C#Cc1cccs1 (2-ethynylthiophene) + Br (hydrogen bromide) -> C#Cc1ccc(Br)s1 + [H][H] (hydrogen)
Broken: C-H in C#Cc1cccs1 (2-ethynylthiophene) 491.9, Br-H in Br (hydrogen bromide) 364.7
Formed: C-Br in C#Cc1ccc(Br)s1 348.5, H-H in [H][H] (hydrogen) 435.4
ΔH = 856.6 - 783.9 = 72.7 kJ/mol

C#CCBr + ClCl (chlorine) -> ClCBr + C#CCl (chloroacetylene)
Broken: C-C in C#CCBr 509.1, Cl-Cl in ClCl (chlorine) 242.0
Formed: C-Cl in ClCBr 332.8, C-Cl in C#CCl (chloroacetylene) 458.6
ΔH = 751.1 - 791.4 = -40.3 kJ/mol

C#CCC#CCC#C + CCl (chloromethane) -> C#CCC#CC + C#CCCl (chloromethylacetylene)
Broken: C-C in C#CCC#CCC#C 464.3, C-Cl in CCl (chloromethane) 349.7
Formed: C-C in C#CCC#CC 527.3, C-Cl in C#CCCl (chloromethylacetylene) 291.3
ΔH = 814.0 - 818.6 = -4.6 kJ/mol

C#CCC#CCC(C)=O + ClCl (chlorine) -> C#CCC#CCCl + CC(=O)Cl (acetyl chloride)
Broken: C-C in C#CCC#CCC(C)=O 300.3, Cl-Cl in ClCl (chlorine) 242.0
Formed: C-Cl in C#CCC#CCCl 292.9, C-Cl in CC(=O)Cl (acetyl chloride) 352.4
ΔH = 542.3 - 645.3 = -103.0 kJ/mol

C#CCC#CCN(C)C + CCl (chloromethane) -> C#CCC#CC + CN(C)CCl
Broken: C-C in C#CCC#CCN(C)C 487.2, C-Cl in CCl (chloromethane) 349.7
Formed: C-C in C#CCC#CC 527.3, C-Cl in CN(C)CCl 342.6
ΔH = 836.9 - 869.9 = -33.0 kJ/mol